**Bond dissociation enthalpy by substituent (computed, gas phase, 298.15 K, machine-learned potential, ±0.02 eV)**

substituent	molecule	product	bond dissociation enthalpy (eV)
methylsulfonyl	C#Cc1ccc2cccc(S(C)(=O)=O)c2c1	C#Cc1ccc2[c]ccc(S(C)(=O)=O)c2c1 + [H]	4.914
hydroxymethyl	C#Cc1ccc2cccc(CO)c2c1	C#Cc1ccc2[c]ccc(CO)c2c1 + [H]	4.911
cyano	C#Cc1ccc2cccc(C#N)c2c1	C#Cc1ccc2[c]ccc(C#N)c2c1 + [H]	4.922
methoxycarbonyl	C#Cc1ccc2cccc(C(=O)OC)c2c1	C#Cc1ccc2[c]ccc(C(=O)OC)c2c1 + [H]	4.906
carboxy	C#Cc1ccc2cccc(C(=O)O)c2c1	C#Cc1ccc2[c]ccc(C(=O)O)c2c1 + [H]	4.906
vinyl	C#Cc1ccc2cccc(C=C)c2c1	C#Cc1ccc2[c]ccc(C=C)c2c1 + [H]	4.917
acetamido	C#Cc1ccc2cccc(NC(C)=O)c2c1	C#Cc1ccc2[c]ccc(NC(C)=O)c2c1 + [H]	4.934
methoxy	C#Cc1ccc2cccc(OC)c2c1	C#Cc1ccc2[c]ccc(OC)c2c1 + [H]	4.945
fluoro	C#Cc1ccc2cccc(F)c2c1	C#Cc1ccc2[c]ccc(F)c2c1 + [H]	4.947
dimethylamino	C#Cc1ccc2cccc(N(C)C)c2c1	C#Cc1ccc2[c]ccc(N(C)C)c2c1 + [H]	4.929
amino	C#Cc1ccc2cccc(N)c2c1	C#Cc1ccc2[c]ccc(N)c2c1 + [H]	4.947
ethynyl	C#Cc1ccc2cccc(C#C)c2c1	C#Cc1ccc2[c]ccc(C#C)c2c1 + [H]	4.918
acetyl	C#Cc1ccc2cccc(C(C)=O)c2c1	C#Cc1ccc2[c]ccc(C(C)=O)c2c1 + [H]	4.906
trifluoromethyl	C#Cc1ccc2cccc(C(F)(F)F)c2c1	C#Cc1ccc2[c]ccc(C(F)(F)F)c2c1 + [H]	4.919
formyl	C#Cc1ccc2cccc(C=O)c2c1	C#Cc1ccc2[c]ccc(C=O)c2c1 + [H]	4.907
mercapto	C#Cc1ccc2cccc(S)c2c1	C#Cc1ccc2[c]ccc(S)c2c1 + [H]	4.921
isopropyl	C#Cc1ccc2cccc(C(C)C)c2c1	C#Cc1ccc2[c]ccc(C(C)C)c2c1 + [H]	4.916
cyclopropyl	C#Cc1ccc2cccc(C3CC3)c2c1	C#Cc1ccc2[c]ccc(C3CC3)c2c1 + [H]	4.915
chloro	C#Cc1ccc2cccc(Cl)c2c1	C#Cc1ccc2[c]ccc(Cl)c2c1 + [H]	4.934
hydroxy	C#Cc1ccc2cccc(O)c2c1	C#Cc1ccc2[c]ccc(O)c2c1 + [H]	4.947

substituent	molecule	product	bond dissociation enthalpy (eV)
acetamido	CC(=O)NCCC(C)N(C)C	CC(=O)N[CH]CC(C)N(C)C + [H]	3.965
H	CCC(C)N(C)C	[CH2]CC(C)N(C)C + [H]	4.384
amino	CC(CCN)N(C)C	CC(C[CH]N)N(C)C + [H]	3.928
methoxycarbonyl	COC(=O)CCC(C)N(C)C	COC(=O)[CH]CC(C)N(C)C + [H]	4.115
hydroxy	CC(CCO)N(C)C	CC(C[CH]O)N(C)C + [H]	4.027
trifluoromethyl	CC(CCC(F)(F)F)N(C)C	CC(C[CH]C(F)(F)F)N(C)C + [H]	4.414
cyclopropyl	CC(CCC1CC1)N(C)C	CC(C[CH]C1CC1)N(C)C + [H]	4.197
ethynyl	C#CCCC(C)N(C)C	C#C[CH]CC(C)N(C)C + [H]	3.872
fluoro	CC(CCF)N(C)C	CC(C[CH]F)N(C)C + [H]	4.313
hydroxymethyl	CC(CCCO)N(C)C	CC(C[CH]CO)N(C)C + [H]	4.236
nitro	CC(CC[N+](=O)[O-])N(C)C	CC(C[CH][N+](=O)[O-])N(C)C + [H]	4.194
mercapto	CC(CCS)N(C)C	CC(C[CH]S)N(C)C + [H]	4.073
isopropyl	CC(C)CCC(C)N(C)C	CC(C)[CH]CC(C)N(C)C + [H]	4.295
methoxy	COCCC(C)N(C)C	CO[CH]CC(C)N(C)C + [H]	4.142
carboxy	CC(CCC(=O)O)N(C)C	CC(C[CH]C(=O)O)N(C)C + [H]	4.123
methyl	CCCC(C)N(C)C	C[CH]CC(C)N(C)C + [H]	4.285
ethyl	CCCCC(C)N(C)C	CC[CH]CC(C)N(C)C + [H]	4.280
benzyl	CC(CCCc1ccccc1)N(C)C	CC(C[CH]Cc1ccccc1)N(C)C + [H]	4.283
methylsulfonyl	CC(CCS(C)(=O)=O)N(C)C	CC(C[CH]S(C)(=O)=O)N(C)C + [H]	4.287
tert-butyl	CC(CCC(C)(C)C)N(C)C	CC(C[CH]C(C)(C)C)N(C)C + [H]	4.298

substituent	molecule	product	bond dissociation enthalpy (eV)
acetoxy	CC(=O)OC(=O)CCC(=O)C(F)F	[CH2]CC(=O)OC(C)=O + O=[C]C(F)F	3.860
H	O=CCCC(=O)C(F)F	[CH2]CC=O + O=[C]C(F)F	3.808
acetyl	CC(=O)C(=O)CCC(=O)C(F)F	[CH2]CC(=O)C(C)=O + O=[C]C(F)F	3.837
4-chlorophenyl	O=C(CCC(=O)C(F)F)c1ccc(Cl)cc1	[CH2]CC(=O)c1ccc(Cl)cc1 + O=[C]C(F)F	3.850
carbamoyl	NC(=O)C(=O)CCC(=O)C(F)F	[CH2]CC(=O)C(N)=O + O=[C]C(F)F	3.828
dihydroxyboryl	O=C(CCC(=O)C(F)F)B(O)O	[CH2]CC(=O)B(O)O + O=[C]C(F)F	3.738